**Conformers, calculated (gas phase, atoms numbered as in the SMILES, hydrogens last, ±0.1 kcal/mol)**

**c1csc([C@H]2O[C@@H]2c2cccs2)c1**

conformer,shape,ΔE (kcal/mol)
1,S3-C4-C5-O6 -25°; O6-C7-C8-C9 160°,0.00
2,S3-C4-C5-O6 170°; O6-C7-C8-C9 -12°,0.87
3,S3-C4-C5-O6 171°; O6-C7-C8-C9 -92°,2.18

**c1csc([C@@H]2O[C@@H]2c2cccs2)c1**

conformer,shape,ΔE (kcal/mol)
1,S3-C4-C5-O6 174°; O6-C7-C8-C9 6°,0.00
2,S3-C4-C5-O6 -10°; O6-C7-C8-C9 -168°,0.92

**C#CC/C(CC=C)=N/O**

conformer,shape,ΔE (kcal/mol)
1,C2-C3-C4-C5 61°; C3-C4-C5-C6 90°; C4-C5-C6-C7 -114°; C4-N8-O9-H18 -178°,0.00
2,C2-C3-C4-C5 -62°; C3-C4-C5-C6 -92°; C4-C5-C6-C7 114°; C4-N8-O9-H18 178°,0.01
3,C2-C3-C4-C5 -54°; C3-C4-C5-C6 108°; C4-C5-C6-C7 -119°; C4-N8-O9-H18 -179°,0.92
4,C2-C3-C4-C5 -60°; C3-C4-C5-C6 -81°; C4-C5-C6-C7 -112°; C4-N8-O9-H18 178°,1.19

**C#CC/C(CC=C)=N\O**

conformer,shape,ΔE (kcal/mol)
1,C2-C3-C4-C5 -44°; C3-C4-C5-C6 -65°; C4-C5-C6-C7 111°; C4-N8-O9-H18 -178°,0.00
2,C2-C3-C4-C5 -22°; C3-C4-C5-C6 -63°; C4-C5-C6-C7 -116°; C4-N8-O9-H18 -179°,0.41
3,C2-C3-C4-C5 70°; C3-C4-C5-C6 74°; C4-C5-C6-C7 17°; C4-N8-O9-H18 179°,0.95

**C=CC/C(=N/O)B(O)O**

conformer,shape,ΔE (kcal/mol)
1,C1-C2-C3-C4 -116°; C2-C3-C4-N5 112°; C4-N5-O6-H15 180°; C3-C4-B7-O8 -5°; C4-B7-O8-H16 -179°; hydrogen bond O9-H···O6 1.88 Å,0.00
2,C1-C2-C3-C4 -122°; C2-C3-C4-N5 -120°; C4-N5-O6-H15 5°; C3-C4-B7-O8 166°; C4-B7-O8-H16 178°; hydrogen bond O6-H···O8 1.83 Å,4.25
3,C1-C2-C3-C4 -114°; C2-C3-C4-N5 -102°; C4-N5-O6-H15 -3°; C3-C4-B7-O8 -170°; C4-B7-O8-H16 -178°; hydrogen bond O6-H···O8 1.84 Å,9.43

**C=CC/C(=N\O)B(O)O**

conformer,shape,ΔE (kcal/mol)
1,C1-C2-C3-C4 -113°; C2-C3-C4-N5 -80°; C4-N5-O6-H15 -178°; C3-C4-B7-O8 -177°; C4-B7-O8-H16 0°; hydrogen bond O8-H···N5 2.30 Å,0.00
2,C1-C2-C3-C4 120°; C2-C3-C4-N5 148°; C4-N5-O6-H15 -179°; C3-C4-B7-O8 0°; C4-B7-O8-H16 4°; hydrogen bond O9-H···N5 2.23 Å,2.00
3,C1-C2-C3-C4 -119°; C2-C3-C4-N5 -99°; C4-N5-O6-H15 -179°; C3-C4-B7-O8 151°; C4-B7-O8-H16 178°,4.02